Computed enthalpies of isomers of C7H8Cl2N2OS (isolated molecules, 298.15 K, ±0.01 eV):

isomer: ΔH relative to the lowest isomer listed (eV)
O/N=C/c1nsc(Cl)c1CCCCl: 0.000
O/N=C\c1nsc(Cl)c1CCCCl: 0.121